**Deprotonation enthalpies (calculated, isolated molecules, 298.15 K, ±0.02 eV)**

**C#CCC(=S)CS**

| ion formed | atom | deprotonation enthalpy (eV) |
| --- | --- | --- |
| C#CCC(=S)C[S-] | S | 14.683 |
| [C-]#CCC(=S)CS | C | 15.792 |

**C#CCC(=S)CS(C)=O**

| ion formed | atom | deprotonation enthalpy (eV) |
| --- | --- | --- |
| C#CCC(=S)[CH-]S(C)=O | C | 14.340 |
| [C-]#CCC(=S)CS(C)=O | C | 15.791 |

**C#CCC(C)=S**

| ion formed | atom | deprotonation enthalpy (eV) |
| --- | --- | --- |
| [C-]#CCC(C)=S | C | 16.084 |

**C#CCCC(=S)CC**

| ion formed | atom | deprotonation enthalpy (eV) |
| --- | --- | --- |
| [C-]#CCCC(=S)CC | C | 16.107 |

**C=CCCC(=S)C(N)=O**

| ion formed | atom | deprotonation enthalpy (eV) |
| --- | --- | --- |
| C=CCCC(=S)C([NH-])=O | N | 15.240 |

**C=CCCC(=S)CCO**

| ion formed | atom | deprotonation enthalpy (eV) |
| --- | --- | --- |
| C=CCCC(=S)CC[O-] | O | 15.635 |

**CC#CCC(O)=S**

| ion formed | atom | deprotonation enthalpy (eV) |
| --- | --- | --- |
| CC#CCC([O-])=S | O | 14.242 |